Reaction enthalpies from bond strengths, computed (isolated molecules, 298.15 K, bond dissociation enthalpies in kJ/mol, ±2 kJ/mol)

CN(C)C(=O)CC=O + C → CCC(=O)N(C)C + C=O
Broken: C-C in CN(C)C(=O)CC=O 333.7, C-H in C 438.0
Formed: C-C in CCC(=O)N(C)C 363.6, C-H in C=O 368.5
ΔH = 771.7 - 732.1 = 39.6 kJ/mol

N#CCNC(=O)OCC1CC1 + C → CC1CC1 + COC(=O)NCC#N
Broken: C-C in N#CCNC(=O)OCC1CC1 417.4, C-H in C 438.0
Formed: C-C in CC1CC1 412.3, C-H in COC(=O)NCC#N 417.7
ΔH = 855.4 - 830.0 = 25.4 kJ/mol

CSc1cccc(C(C)(C)C)c1 + Cl → CCl + CSc1cccc(C(C)C)c1
Broken: C-C in CSc1cccc(C(C)(C)C)c1 317.7, Cl-H in Cl 431.1
Formed: C-Cl in CCl 349.7, C-H in CSc1cccc(C(C)C)c1 367.2
ΔH = 748.8 - 716.9 = 31.9 kJ/mol

O=C1CC(C(F)(F)F)C(=O)N1 + S → O=C1CC(S)C(=O)N1 + FC(F)F
Broken: C-C in O=C1CC(C(F)(F)F)C(=O)N1 378.1, S-H in S 380.5
Formed: C-S in O=C1CC(S)C(=O)N1 282.2, C-H in FC(F)F 446.1
ΔH = 758.6 - 728.3 = 30.3 kJ/mol